**Proton affinities (computed, gas phase, 298.15 K, ±0.02 eV)**

C=CN1CCOC(S)C1:

{"ion_formed": "C=C[NH+]1CCOC(S)C1", "atom": "N", "proton_affinity_ev": 9.437}
{"ion_formed": "C=CN1CC[OH+]C(S)C1", "atom": "O", "proton_affinity_ev": 8.387}
{"ion_formed": "C=CN1CCOC([SH2+])C1", "atom": "S", "proton_affinity_ev": 8.373}

CSc1ccc(S)cn1:

{"ion_formed": "CSc1ccc(S)c[nH+]1", "atom": "N", "proton_affinity_ev": 9.636}
{"ion_formed": "C[SH+]c1ccc(S)cn1", "atom": "S", "proton_affinity_ev": 8.677}
{"ion_formed": "CSc1ccc([SH2+])cn1", "atom": "S", "proton_affinity_ev": 8.153}

NCC1=NCCO1:

{"ion_formed": "NCC1=[NH+]CCO1", "atom": "N", "proton_affinity_ev": 9.971}
{"ion_formed": "[NH3+]CC1=NCCO1", "atom": "N", "proton_affinity_ev": 9.582}

NCCC(O)(O)C=O:

{"ion_formed": "[NH3+]CCC(O)(O)C=O", "atom": "N", "proton_affinity_ev": 9.639}

ON=CC1CCOCC1:

{"ion_formed": "[OH2+]N=CC1CCOCC1", "atom": "O", "proton_affinity_ev": 7.898}

CC1CCC(F)CN1:

{"ion_formed": "CC1CCC(F)C[NH2+]1", "atom": "N", "proton_affinity_ev": 9.826}

C#CCC(O)CSC:

{"ion_formed": "C#CCC(O)C[SH+]C", "atom": "S", "proton_affinity_ev": 8.850}
{"ion_formed": "C#CCC([OH2+])CSC", "atom": "O", "proton_affinity_ev": 8.606}

C=CNC(C=C)COC:

{"ion_formed": "C=C[NH2+]C(C=C)COC", "atom": "N", "proton_affinity_ev": 9.663}

CSc1cnccc1O:

{"ion_formed": "CSc1c[nH+]ccc1O", "atom": "N", "proton_affinity_ev": 9.819}
{"ion_formed": "C[SH+]c1cnccc1O", "atom": "S", "proton_affinity_ev": 8.522}

CC#CC(C)(N)O:

{"ion_formed": "CC#CC(C)([NH3+])O", "atom": "N", "proton_affinity_ev": 9.513}